## Vibrations, calculated (isolated molecules, harmonic)

### C[C@H](N)C(=O)OCC1CC1, C7H13NO2

Frequencies (harmonic, cm-1): 34, 49, 77, 86, 200, 211, 220, 245, 305, 324, 334, 381, 453, 555, 670, 760, 783, 812, 844, 854, 918, 927, 944, 952, 1010, 1030, 1043, 1057, 1086, 1098, 1138, 1178, 1203, 1206, 1224, 1235, 1290, 1318, 1355, 1384, 1402, 1421, 1444, 1478, 1498, 1502, 1506, 1522, 1674, 1788, 3044, 3075, 3078, 3125, 3132, 3147, 3148, 3155, 3173, 3236, 3251, 3497, 3576
Zero-point energy: 125.3 kcal/mol
Entropy at 298.15 K (vibrations below 60 cm^-1 counted as 60): 436.2 J/(mol K)
Rotational constants (GHz): 2.887, 0.686, 0.675

### C[C@H](N)C(=O)OCS, C4H9NO2S

Frequencies (harmonic, cm-1): 34, 70, 111, 201, 210, 226, 266, 322, 354, 364, 410, 519, 663, 723, 768, 800, 860, 913, 938, 997, 1028, 1075, 1102, 1177, 1204, 1290, 1303, 1346, 1374, 1403, 1423, 1469, 1502, 1507, 1674, 1789, 2716, 3045, 3078, 3108, 3126, 3150, 3180, 3499, 3579
Zero-point energy: 85.6 kcal/mol
Entropy at 298.15 K (vibrations below 60 cm^-1 counted as 60): 403.9 J/(mol K)
Rotational constants (GHz): 3.885, 0.866, 0.784

### C[C@H](N)C(=O)OC[N+](=O)[O-], C4H8N2O4

Frequencies (harmonic, cm-1): 40, 47, 63, 99, 206, 217, 223, 282, 329, 353, 360, 452, 568, 569, 667, 722, 756, 832, 902, 917, 938, 1024, 1082, 1108, 1129, 1183, 1190, 1288, 1303, 1351, 1383, 1404, 1411, 1423, 1475, 1499, 1505, 1640, 1674, 1828, 3051, 3073, 3122, 3133, 3157, 3204, 3503, 3585
Zero-point energy: 87.6 kcal/mol
Entropy at 298.15 K (vibrations below 60 cm^-1 counted as 60): 427.5 J/(mol K)
Rotational constants (GHz): 3.010, 0.772, 0.716

### C[C@H](N)C(=O)OCc1ccccc1, C10H13NO2

Frequencies (harmonic, cm-1): 22, 33, 42, 83, 147, 186, 205, 229, 269, 285, 324, 379, 405, 411, 469, 520, 613, 629, 669, 710, 760, 769, 835, 843, 862, 916, 931, 943, 992, 993, 1009, 1010, 1020, 1027, 1050, 1096, 1110, 1174, 1178, 1200, 1209, 1246, 1285, 1291, 1340, 1354, 1368, 1400, 1403, 1425, 1490, 1497, 1502, 1506, 1534, 1635, 1655, 1674, 1788, 3044, 3074, 3088, 3125, 3149, 3149, 3173, 3184, 3194, 3202, 3210, 3498, 3578
Zero-point energy: 136.7 kcal/mol
Entropy at 298.15 K (vibrations below 60 cm^-1 counted as 60): 467.3 J/(mol K)
Rotational constants (GHz): 1.592, 0.431, 0.427

### CC[C@H](N)C(=O)OC, C5H11NO2

Frequencies (harmonic, cm-1): 48, 93, 114, 154, 195, 208, 240, 247, 324, 356, 378, 508, 698, 767, 790, 874, 900, 964, 1021, 1036, 1061, 1107, 1178, 1186, 1212, 1229, 1258, 1327, 1343, 1384, 1412, 1423, 1479, 1494, 1497, 1503, 1509, 1518, 1673, 1792, 3032, 3042, 3066, 3069, 3087, 3114, 3140, 3148, 3181, 3496, 3578
Zero-point energy: 103.6 kcal/mol
Entropy at 298.15 K (vibrations below 60 cm^-1 counted as 60): 403.6 J/(mol K)
Rotational constants (GHz): 3.600, 1.242, 1.024

### CC[C@H](N)C(=O)OCC(F)(F)F, C6H10F3NO2

Frequencies (harmonic, cm-1): 28, 41, 53, 65, 91, 177, 201, 214, 244, 263, 284, 323, 344, 393, 444, 516, 536, 577, 676, 691, 756, 789, 855, 864, 897, 955, 1010, 1023, 1055, 1078, 1105, 1176, 1190, 1212, 1222, 1254, 1309, 1327, 1343, 1345, 1386, 1412, 1420, 1440, 1489, 1494, 1503, 1518, 1672, 1813, 3034, 3045, 3069, 3090, 3103, 3117, 3142, 3170, 3500, 3583
Zero-point energy: 107.1 kcal/mol
Entropy at 298.15 K (vibrations below 60 cm^-1 counted as 60): 476.7 J/(mol K)
Rotational constants (GHz): 1.700, 0.491, 0.432